Bonds broken and formed (calculated, gas phase, 298.15 K, bond dissociation enthalpies in kcal/mol, from a machine-learned potential, ±0.5 kcal/mol):

O=C(CO)C(=O)C1CCC1 + CCl → C + O=C(C(=O)C1CCC1)C(O)Cl; broken H-C in O=C(CO)C(=O)C1CCC1 77.7, C-Cl in CCl 83.6; formed H-C in C 104.7, C-Cl in O=C(C(=O)C1CCC1)C(O)Cl 63.6; ΔH 161.3 - 168.3 = -7.0 kcal/mol

O=C(Cc1ccccc1)C(=O)C(F)(F)F + O → O=C(O)C(=O)Cc1ccccc1 + FC(F)F; broken C-C in O=C(Cc1ccccc1)C(=O)C(F)(F)F 79.6, O-H in O 118.6; formed C-O in O=C(O)C(=O)Cc1ccccc1 107.4, C-H in FC(F)F 106.6; ΔH 198.2 - 214.0 = -15.8 kcal/mol

O=C(Cl)C(=O)CCl + C → CC(=O)C(=O)CCl + Cl; broken C-Cl in O=C(Cl)C(=O)CCl 77.6, C-H in C 104.7; formed C-C in CC(=O)C(=O)CCl 83.4, Cl-H in Cl 103.0; ΔH 182.3 - 186.4 = -4.1 kcal/mol

O=C(O)C(=O)C(=O)CCl + Cl → O=C(Cl)C(=O)CCl + O=CO; broken C-C in O=C(O)C(=O)C(=O)CCl 73.3, Cl-H in Cl 103.0; formed C-Cl in O=C(Cl)C(=O)CCl 77.6, C-H in O=CO 98.4; ΔH 176.3 - 176.0 = 0.3 kcal/mol

O=C(O)CC(=O)C(=O)O + F → O=C(O)C(=O)F + CC(=O)O; broken C-C in O=C(O)CC(=O)C(=O)O 81.3, F-H in F 136.3; formed C-F in O=C(O)C(=O)F 116.7, C-H in CC(=O)O 98.6; ΔH 217.6 - 215.3 = 2.3 kcal/mol